Enthalpies of isomers of C14H17N5O (computed, gas phase, 298.15 K, ±0.3 kcal/mol)

| isomer | enthalpy above the lowest of these (kcal/mol) |
| --- | --- |
| O=C(Nc1cn[nH]c1)[C@H]1CCC[C@@H]1Nc1ccncc1 | 2.0 |
| O=C(Nc1cn[nH]c1)[C@H]1CCC[C@H]1Nc1ccncc1 | 0.0 |